Calculated conformers (gas phase, atoms numbered as in the SMILES, hydrogens last, ±0.1 kcal/mol):

CCNC(=O)c1nnc(CN)[nH]1

| conformer | shape | energy above the lowest (kcal/mol) |
| --- | --- | --- |
| 1 | C1-C2-N3-C4 82°; C2-N3-C4-O5 3°; N3-C4-C6-N7 2°; N8-C9-C10-N11 152°; C9-C10-N11-H21 -76° | 0.00 |
| 2 | C1-C2-N3-C4 -85°; C2-N3-C4-O5 -3°; N3-C4-C6-N7 -2°; N8-C9-C10-N11 148°; C9-C10-N11-H21 -75° | 0.01 |
| 3 | C1-C2-N3-C4 -153°; C2-N3-C4-O5 2°; N3-C4-C6-N7 0°; N8-C9-C10-N11 -150°; C9-C10-N11-H21 -166° | 0.46 |
| 4 | C1-C2-N3-C4 -84°; C2-N3-C4-O5 -3°; N3-C4-C6-N7 -2°; N8-C9-C10-N11 -8°; C9-C10-N11-H21 55° | 1.51 |
| 5 | C1-C2-N3-C4 -157°; C2-N3-C4-O5 2°; N3-C4-C6-N7 0°; N8-C9-C10-N11 -10°; C9-C10-N11-H21 54° | 1.97 |

CCN[C@H](CN)N(COc1ccccc1)c1nnc[nH]1

| conformer | shape | energy above the lowest (kcal/mol) |
| --- | --- | --- |
| 1 | C1-C2-N3-C4 60°; C2-N3-C4-C5 -173°; N3-C4-C5-N6 -49°; C4-C5-N6-H30 71°; N3-C4-N7-C8 -135°; hydrogen bond N20-H···N6 1.90 Å | 0.00 |
| 2 | C1-C2-N3-C4 175°; C2-N3-C4-C5 99°; N3-C4-C5-N6 -40°; C4-C5-N6-H30 58°; N3-C4-N7-C8 -80°; hydrogen bond N20-H···N6 1.83 Å | 1.14 |
| 3 | C1-C2-N3-C4 -77°; C2-N3-C4-C5 -151°; N3-C4-C5-N6 -74°; C4-C5-N6-H30 -68°; N3-C4-N7-C8 -140°; hydrogen bond N20-H···N3 2.07 Å | 2.12 |
| 4 | C1-C2-N3-C4 103°; C2-N3-C4-C5 -65°; N3-C4-C5-N6 -179°; C4-C5-N6-H30 72°; N3-C4-N7-C8 -120°; hydrogen bond N20-H···N3 2.18 Å | 2.47 |
| 5 | C1-C2-N3-C4 -95°; C2-N3-C4-C5 -164°; N3-C4-C5-N6 61°; C4-C5-N6-H30 52°; N3-C4-N7-C8 -147°; hydrogen bond N20-H···N3 2.15 Å | 3.33 |

CCN[C@H](c1nocc1N(C)N)[N+](=O)[O-]

| conformer | shape | energy above the lowest (kcal/mol) |
| --- | --- | --- |
| 1 | C1-C2-N3-C4 177°; C2-N3-C4-C5 71°; N3-C4-C5-N6 -26°; C8-C9-N10-C11 -10°; C9-N10-N12-H27 -162° | 0.00 |
| 2 | C1-C2-N3-C4 75°; C2-N3-C4-C5 -173°; N3-C4-C5-N6 -104°; C8-C9-N10-C11 -15°; C9-N10-N12-H27 -50°; hydrogen bond N12-H···N3 2.29 Å | 0.01 |
| 3 | C1-C2-N3-C4 178°; C2-N3-C4-C5 -144°; N3-C4-C5-N6 150°; C8-C9-N10-C11 -3°; C9-N10-N12-H27 -34° | 0.69 |
| 4 | C1-C2-N3-C4 65°; C2-N3-C4-C5 -113°; N3-C4-C5-N6 6°; C8-C9-N10-C11 2°; C9-N10-N12-H27 -93° | 0.87 |
| 5 | C1-C2-N3-C4 173°; C2-N3-C4-C5 61°; N3-C4-C5-N6 -62°; C8-C9-N10-C11 4°; C9-N10-N12-H27 -81° | 1.30 |

CCN[C@]1(CO)CCS[C@H](C(F)(F)F)[C@H](O)[C@@H]1NC(C)=O

| conformer | shape | energy above the lowest (kcal/mol) |
| --- | --- | --- |
| 1 | C1-C2-N3-C4 169°; C2-N3-C4-C5 63°; N3-C4-C5-O6 179°; C4-C5-O6-H30 -173°; S9-C10-C11-F12 -69°; hydrogen bond N3-H···O16 2.08 Å | 0.00 |
| 2 | C1-C2-N3-C4 -169°; C2-N3-C4-C5 66°; N3-C4-C5-O6 50°; C4-C5-O6-H30 71°; S9-C10-C11-F12 58°; hydrogen bond O6-H···O21 1.93 Å | 0.83 |
| 3 | C1-C2-N3-C4 161°; C2-N3-C4-C5 167°; N3-C4-C5-O6 171°; C4-C5-O6-H30 -153°; S9-C10-C11-F12 -61°; hydrogen bond N3-H···O21 2.26 Å | 1.43 |
| 4 | C1-C2-N3-C4 94°; C2-N3-C4-C5 82°; N3-C4-C5-O6 54°; C4-C5-O6-H30 -41°; S9-C10-C11-F12 -53°; hydrogen bond N3-H···O21 2.06 Å; hydrogen bond O6-H···N3 2.13 Å | 1.67 |
| 5 | C1-C2-N3-C4 71°; C2-N3-C4-C5 -88°; N3-C4-C5-O6 -48°; C4-C5-O6-H30 37°; S9-C10-C11-F12 -175°; hydrogen bond O6-H···N3 2.08 Å; hydrogen bond O16-H···O21 2.12 Å | 1.83 |

CCN[C@]1(CO)CCS[C@H](C(F)(F)F)[C@@H](O)[C@H]1NC(C)=O

| conformer | shape | energy above the lowest (kcal/mol) |
| --- | --- | --- |
| 1 | C1-C2-N3-C4 178°; C2-N3-C4-C5 -77°; N3-C4-C5-O6 -167°; C4-C5-O6-H30 179°; S9-C10-C11-F12 168°; hydrogen bond O16-H···O21 1.84 Å; hydrogen bond N18-H···O6 2.07 Å | 0.00 |
| 2 | C1-C2-N3-C4 -169°; C2-N3-C4-C5 62°; N3-C4-C5-O6 51°; C4-C5-O6-H30 179°; S9-C10-C11-F12 -63° | 0.14 |
| 3 | C1-C2-N3-C4 174°; C2-N3-C4-C5 37°; N3-C4-C5-O6 -173°; C4-C5-O6-H30 -54°; S9-C10-C11-F12 -54°; hydrogen bond N3-H···O21 2.04 Å; hydrogen bond O6-H···O16 1.85 Å | 0.95 |
| 4 | C1-C2-N3-C4 176°; C2-N3-C4-C5 50°; N3-C4-C5-O6 -78°; C4-C5-O6-H30 -175°; S9-C10-C11-F12 -63°; hydrogen bond O16-H···O21 1.92 Å | 1.09 |
| 5 | C1-C2-N3-C4 178°; C2-N3-C4-C5 -72°; N3-C4-C5-O6 -51°; C4-C5-O6-H30 37°; S9-C10-C11-F12 -176°; hydrogen bond O6-H···N3 2.14 Å | 2.41 |

CCN[C@H]1C[C@H](Cl)[C@H](C(N)=O)C1

| conformer | shape | energy above the lowest (kcal/mol) |
| --- | --- | --- |
| 1 | C1-C2-N3-C4 -174°; C2-N3-C4-C5 173°; C6-C8-C9-N10 97°; C8-C9-N10-H24 -168° | 0.00 |
| 2 | C1-C2-N3-C4 175°; C2-N3-C4-C5 71°; C6-C8-C9-N10 -125°; C8-C9-N10-H24 173° | 1.08 |
| 3 | C1-C2-N3-C4 176°; C2-N3-C4-C5 72°; C6-C8-C9-N10 46°; C8-C9-N10-H24 -172° | 1.30 |
| 4 | C1-C2-N3-C4 -179°; C2-N3-C4-C5 178°; C6-C8-C9-N10 96°; C8-C9-N10-H24 -22° | 1.49 |
| 5 | C1-C2-N3-C4 -176°; C2-N3-C4-C5 166°; C6-C8-C9-N10 32°; C8-C9-N10-H24 -173° | 1.50 |